## Computed geometry (gas phase, Å, at the energy minimum)

### C=CC/C=N\COC(C)=O, C7H11NO2

Rotational constants (GHz): 2.685, 0.751, 0.644

21
C=CC/C=N\COC(C)=O
C -2.5242 0.3838 0.1600
C -2.4561 -0.2750 1.3157
C -1.2295 -0.3780 2.1879
C -0.1760 0.6401 1.8466
N 0.7775 0.5225 1.0159
C 0.9085 -0.7197 0.2962
O 1.8626 -0.5526 -0.7493
C 1.4153 0.1566 -1.8063
C 2.5151 0.3927 -2.7952
O 0.2796 0.5404 -1.9161
H -3.4417 0.3904 -0.4102
H -1.6757 0.9096 -0.2582
H -3.3285 -0.8050 1.6794
H -0.8226 -1.3903 2.1207
H -1.5228 -0.2349 3.2293
H -0.2517 1.5991 2.3537
H -0.0358 -1.0530 -0.1340
H 1.3357 -1.4904 0.9349
H 3.0359 -0.5375 -3.0080
H 2.1003 0.8165 -3.7026
H 3.2343 1.0846 -2.3604

### O=C(/C=C/[C@H](O)c1ccccc1)c1cccs1, C14H12O2S

Rotational constants (GHz): 1.159, 0.158, 0.155

29
O=C(/C=C/[C@H](O)c1ccccc1)c1cccs1
O 1.1973 2.6207 1.0082
C 1.7454 1.5850 0.6658
C 1.0470 0.2768 0.6716
C -0.2179 0.1975 1.0886
C -1.0160 -1.0650 1.1320
O -0.1825 -2.1422 0.7311
C -2.2459 -0.9522 0.2560
C -3.5200 -0.9698 0.8134
C -4.6465 -0.8722 0.0001
C -4.4998 -0.7623 -1.3765
C -3.2254 -0.7465 -1.9398
C -2.1036 -0.8369 -1.1277
C 3.1513 1.5973 0.2330
C 3.9559 0.5672 -0.1978
C 5.2640 0.9982 -0.5211
C 5.4217 2.3453 -0.3269
S 3.9986 3.0926 0.2420
H 1.5690 -0.6113 0.3497
H -0.7226 1.1000 1.4136
H -1.3509 -1.2146 2.1658
H -0.7420 -2.9133 0.6177
H -3.6332 -1.0619 1.8862
H -5.6329 -0.8876 0.4416
H -5.3722 -0.6905 -2.0101
H -3.1092 -0.6588 -3.0107
H -1.1110 -0.8202 -1.5579
H 3.6235 -0.4557 -0.2790
H 6.0479 0.3486 -0.8769
H 6.3102 2.9318 -0.4921

### O=C(/C=C\[C@H](O)c1ccccc1)c1cccs1, C14H12O2S

Rotational constants (GHz): 1.376, 0.163, 0.153

29
O=C(/C=C\[C@H](O)c1ccccc1)c1cccs1
O -0.2572 -2.1795 -0.8280
C -0.7687 -1.3002 -1.5126
C -1.2608 -0.0323 -0.9366
C -0.8490 0.4658 0.2388
C 0.1741 -0.1745 1.1567
O -0.3808 -1.2965 1.8128
C 0.6705 0.8164 2.1794
C 1.3311 1.9655 1.7437
C 1.7927 2.9044 2.6568
C 1.5979 2.7015 4.0201
C 0.9416 1.5579 4.4576
C 0.4780 0.6162 3.5418
C -0.9055 -1.4973 -2.9640
C -0.5101 -2.6173 -3.6570
C -0.7508 -2.5133 -5.0443
C -1.3245 -1.3146 -5.3836
S -1.5706 -0.3167 -4.0262
H -1.9905 0.5216 -1.5140
H -1.2799 1.4025 0.5727
H 1.0260 -0.4931 0.5453
H -0.4844 -1.9551 1.1132
H 1.4894 2.1235 0.6833
H 2.3062 3.7890 2.3073
H 1.9581 3.4292 4.7335
H 0.7886 1.3943 5.5151
H -0.0284 -0.2766 3.8749
H -0.0664 -3.4663 -3.1607
H -0.5145 -3.2821 -5.7628
H -1.6121 -0.9723 -6.3634

### C=C(CC)CO/C=C/CCO, C9H16O2

Rotational constants (GHz): 1.314, 0.704, 0.566

27
C=C(CC)CO/C=C/CCO
C 0.5528 -1.6693 1.5692
C 0.0588 -1.6969 0.3308
C 0.8931 -1.8009 -0.9142
C 2.3949 -1.8303 -0.6885
C -1.4332 -1.6931 0.1136
O -1.8434 -0.8704 -0.9724
C -1.7298 0.4701 -0.8036
C -1.3614 1.1417 0.2921
C -1.2431 2.6354 0.2960
C 0.2156 3.0655 0.4066
O 0.9863 2.6010 -0.6864
H -0.1037 -1.5840 2.4256
H 1.6123 -1.7388 1.7661
H 0.6320 -0.9664 -1.5699
H 0.5777 -2.6956 -1.4600
H 2.6892 -2.6838 -0.0790
H 2.7359 -0.9245 -0.1876
H 2.9183 -1.9021 -1.6399
H -1.9582 -1.4035 1.0271
H -1.7630 -2.6910 -0.1737
H -2.0041 0.9874 -1.7141
H -1.0758 0.6176 1.1940
H -1.7973 3.0605 1.1360
H -1.6643 3.0480 -0.6224
H 0.6343 2.7056 1.3528
H 0.2946 4.1508 0.3946
H 0.7813 1.6670 -0.7927

### C=C(CC)CO/C=C\CCO, C9H16O2

Rotational constants (GHz): 1.683, 0.631, 0.522

27
C=C(CC)CO/C=C\CCO
C -0.9435 1.1059 2.6887
C -0.3433 1.1941 1.4999
C -1.0018 1.6931 0.2446
C -2.4412 2.1507 0.4066
C 1.1003 0.7984 1.3640
O 1.3152 -0.1627 0.3249
C 0.7224 -1.3770 0.5447
C 0.8291 -2.3627 -0.3450
C 1.5843 -2.2456 -1.6377
C 0.7782 -1.5834 -2.7479
O 0.4467 -0.2343 -2.4577
H -0.4104 0.7272 3.5507
H -1.9672 1.4156 2.8388
H -0.9503 0.9056 -0.5115
H -0.3940 2.5119 -0.1531
H -2.5215 2.9719 1.1184
H -2.8360 2.4924 -0.5480
H -3.0755 1.3371 0.7572
H 1.4841 0.4074 2.3087
H 1.7047 1.6550 1.0685
H 0.1614 -1.4681 1.4658
H 0.3166 -3.2852 -0.1133
H 1.8869 -3.2365 -1.9775
H 2.4972 -1.6655 -1.4829
H 1.3542 -1.6115 -3.6760
H -0.1507 -2.1349 -2.9118
H 0.8544 0.0009 -1.6188

### C[S@](=O)NC(=S)NC(F)(F)F, C3H5F3N2OS2

Rotational constants (GHz): 1.287, 0.520, 0.424

16
C[S@](=O)NC(=S)NC(F)(F)F
C 0.9030 2.1152 1.4109
S 1.4206 1.6247 -0.2297
O 0.8723 2.6275 -1.1474
N 0.2942 0.3137 -0.4036
C 0.5791 -0.9383 0.0032
S 1.8538 -1.3021 0.9872
N -0.2578 -1.9411 -0.4543
C -1.5734 -1.7502 -0.9106
F -2.1077 -2.9338 -1.1675
F -1.6064 -1.0127 -2.0262
F -2.3587 -1.1234 -0.0280
H 1.0654 1.2855 2.0945
H 1.5227 2.9667 1.6839
H -0.1440 2.4016 1.3522
H -0.3855 0.5060 -1.1291
H -0.0776 -2.8395 -0.0355